Computed electron affinities of radicals (isolated molecules, 298.15 K, ±1.8 kJ/mol)

radical,anion,electron affinity (kJ/mol)
[NH]c1cscc1F,[NH-]c1cscc1F,154
[NH]c1cscc1N,[NH-]c1cscc1N,139
[NH]c1cscc1O,[NH-]c1cscc1O,167
Nc1cscc1[O],Nc1cscc1[O-],192
Nc1cscc1[S],Nc1cscc1[S-],226
[O]C(=O)c1ccsc1,O=C([O-])c1ccsc1,351
[O]C(=O)c1cscc1F,O=C([O-])c1cscc1F,362